Calculated electron affinities of radicals (gas phase, 298.15 K, from a machine-learned potential, ±2 kJ/mol)

| radical | anion | electron affinity (kJ/mol) |
| --- | --- | --- |
| [CH2]S(=O)(=O)c1cccc2cc(C=O)[nH]c12 | [CH2-]S(=O)(=O)c1cccc2cc(C=O)[nH]c12 | 259.3 |
| CS(=O)(=O)c1cccc2c1[N]C(C=O)=C2 | CS(=O)(=O)c1cccc2cc(C=O)[n-]c12 | 349.3 |
| [CH2]S(=O)(=O)c1cccc2cc(F)[nH]c12 | [CH2-]S(=O)(=O)c1cccc2cc(F)[nH]c12 | 251.4 |
| CS(=O)(=O)c1cccc2c1[N]C(F)=C2 | CS(=O)(=O)c1cccc2cc(F)[n-]c12 | 321.0 |
| [CH2]S(=O)(=O)c1cccc2cc(N)[nH]c12 | [CH2-]S(=O)(=O)c1cccc2cc(N)[nH]c12 | 233.3 |
| CS(=O)(=O)c1cccc2cc([NH])[nH]c12 | CS(=O)(=O)c1cccc2cc([NH-])[nH]c12 | 208.5 |
| CS(=O)(=O)c1cccc2c1[N]C(N)=C2 | CS(=O)(=O)c1cccc2cc(N)[n-]c12 | 269.2 |